**Heats of reaction (computed, gas phase, 298.15 K, ±0.04 eV)**

reaction: type; reaction enthalpy (eV); Gibbs energy of reaction (eV)
CNc1cc(Br)nnn1 + ClCl = ClCNc1cc(Br)nnn1 + Cl: chlorination of a saturated carbon; -1.237; -1.180
CNc1cc(Br)nnn1 + ClCl = CNc1nnnc(Br)c1Cl + Cl: chlorination of the aromatic ring; -1.188; -1.156
CNc1cc(Br)nnn1 + O[N+](=O)[O-] = CNc1nnnc(Br)c1[N+](=O)[O-] + O: nitration of the aromatic ring with nitric acid; -0.902; -0.815
CNc1cc(Br)nnn1 + Cl = CNc1cc(Cl)nnn1 + Br: exchange of bromine for chlorine; 0.025; 0.029
CNc1cc(C#COC)cnc1NN + ClCl = CNc1cc(C#COCCl)cnc1NN + Cl: chlorination of a saturated carbon; -1.250; -1.194
CNc1cc(C#COC)cnc1NN + ClCl = COC#Cc1cnc(NN)c(NCCl)c1 + Cl: chlorination of a saturated carbon; -1.375; -1.345
CNc1cc(C#COC)cnc1NN + [H][H] = CNc1cc(C=COC)cnc1NN: hydrogenation of the C#C bond to C=C; -2.134; -1.734
CNc1cc(C#COC)cnc1NN + O[N+](=O)[O-] = CNc1c(NN)ncc(C#COC)c1[N+](=O)[O-] + O: nitration of the aromatic ring with nitric acid; -1.063; -1.000
CNc1cc(C#COC)cnc1NN + C = C#COC + CNc1cc(C)cnc1NN: exchange of groups with methane; 0.306; 0.227
CNc1cc(C#COC)cnc1NN + ClCl = CNc1c(NN)ncc(C#COC)c1Cl + Cl: chlorination of the aromatic ring; -1.200; -1.181
CNc1cc(C#COC)cnc1NN + ClCl = CNc1cc(C#COC)c(Cl)nc1NN + Cl: chlorination of the aromatic ring; -1.331; -1.300
CNc1cc(C#COC)cnc1NN + O[N+](=O)[O-] = CNc1cc(C#COC)c([N+](=O)[O-])nc1NN + O: nitration of the aromatic ring with nitric acid; -1.261; -1.196
CNc1cc(C(=O)Nc2ccccc2)sc1N + ClCl = CNc1cc(C(=O)Nc2cccc(Cl)c2)sc1N + Cl: chlorination of the aromatic ring; -1.276; -1.244
CNc1cc(C(=O)Nc2ccccc2)sc1N + ClCl = CNc1c(N)sc(C(=O)Nc2ccccc2)c1Cl + Cl: chlorination of the aromatic ring; -1.283; -1.235
CNc1cc(C(=O)Nc2ccccc2)sc1N + O = CNc1cc(C(=O)O)sc1N + Nc1ccccc1: hydrolysis of the C(=O)-N bond; 0.077; -0.004
CNc1cc(C(=O)Nc2ccccc2)sc1N + O[N+](=O)[O-] = CNc1cc(C(=O)Nc2ccc([N+](=O)[O-])cc2)sc1N + O: nitration of the aromatic ring with nitric acid; -1.366; -1.292
CNc1cc(C(=O)Nc2ccccc2)sc1N + C = CNc1cc(C)sc1N + O=CNc1ccccc1: exchange of groups with methane; 0.420; 0.287
CNc1cc(C(=O)Nc2ccccc2)sc1N + ClCl = Nc1sc(C(=O)Nc2ccccc2)cc1NCCl + Cl: chlorination of a saturated carbon; -1.421; -1.376
CNc1cc(C(=O)Nc2ccccc2)sc1N + O[N+](=O)[O-] = CNc1cc(C(=O)Nc2ccccc2[N+](=O)[O-])sc1N + O: nitration of the aromatic ring with nitric acid; -1.360; -1.261